## Bond dissociation enthalpy by substituent, calculated (gas phase, 298.15 K, ±2 kJ/mol)

| substituent | molecule | product | bond dissociation enthalpy (kJ/mol) |
| --- | --- | --- | --- |
| dimethylamino | CN(C)c1cccc(C2CC2)c1 | CN(C)c1[c]ccc(C2CC2)c1 + [H] | 467 |
| methylthio | CSc1cccc(C2CC2)c1 | CSc1[c]ccc(C2CC2)c1 + [H] | 467 |
| tert-butyl | CC(C)(C)c1cccc(C2CC2)c1 | CC(C)(C)c1[c]ccc(C2CC2)c1 + [H] | 467 |
| acetyl | CC(=O)c1cccc(C2CC2)c1 | CC(=O)c1[c]ccc(C2CC2)c1 + [H] | 470 |
| isopropyl | CC(C)c1cccc(C2CC2)c1 | CC(C)c1[c]ccc(C2CC2)c1 + [H] | 470 |
| methyl | Cc1cccc(C2CC2)c1 | Cc1[c]ccc(C2CC2)c1 + [H] | 473 |
| phenyl | c1ccc(-c2cccc(C3CC3)c2)cc1 | [c]1ccc(C2CC2)cc1-c1ccccc1 + [H] | 473 |
| acetamido | CC(=O)Nc1cccc(C2CC2)c1 | CC(=O)Nc1[c]ccc(C2CC2)c1 + [H] | 474 |
| methoxycarbonyl | COC(=O)c1cccc(C2CC2)c1 | COC(=O)c1[c]ccc(C2CC2)c1 + [H] | 478 |
| chloro | Clc1cccc(C2CC2)c1 | Clc1[c]ccc(C2CC2)c1 + [H] | 481 |
| cyano | N#Cc1cccc(C2CC2)c1 | N#Cc1[c]ccc(C2CC2)c1 + [H] | 481 |
| nitro | O=[N+]([O-])c1cccc(C2CC2)c1 | O=[N+]([O-])c1[c]ccc(C2CC2)c1 + [H] | 485 |